Calculated positions (Å), displacements from the relaxed shape (Å), forces (eV/Å, ±0.009) and work on the way back, half of force times distance (eV), a distorted molecule. Atoms in the order of the SMILES, hydrogens last

**C=C[C@@H](C)C[C@@H](C=C)C(=C)C**

atom  x (Å)   y (Å)   z (Å)   dx (Å)  dy (Å)  dz (Å)  Fx (eV/Å)  Fy (eV/Å)  Fz (eV/Å)  work (eV)
C1    1.930   -2.259  0.816   0.027   0.055   -0.055  -7.580     -6.173     -0.855     0.249
C2    0.853   -2.316  -0.095  -0.033  -0.121  -0.114  27.526     18.913     -2.428     1.460
C3    0.907   -1.227  -1.164  0.096   -0.028  -0.066  -7.083     -3.685     2.271      0.363
C4    0.712   -2.019  -2.397  -0.044  -0.098  0.047   -0.776     5.550      -1.422     0.288
C5    -0.425  -0.406  -0.830  -0.013  -0.116  0.114   2.251      4.172      -4.044     0.487
C6    -0.258  0.556   0.383   0.128   -0.010  0.061   -4.158     0.543      -1.229     0.306
C7    0.772   1.646   0.233   0.021   0.094   -0.031  0.244      -4.726     3.400      0.272
C8    1.780   1.592   1.102   0.032   -0.028  -0.042  -0.138     -0.319     0.615      0.011
C9    -1.634  1.382   0.643   0.045   0.071   0.054   -1.472     0.421      -1.216     0.051
C10   -2.732  1.550   -0.217  -0.104  0.058   0.115   6.393      -3.855     -2.090     0.564
C11   -1.718  1.991   2.048   0.103   0.137   0.067   -6.029     -2.790     -3.655     0.624
H12   1.903   -3.041  1.603   -0.002  0.022   -0.047  0.449      0.867      -0.319     -0.017
H13   2.590   -1.565  0.780   -0.173  0.094   -0.025  4.497      4.177      -0.301     0.189
H14   0.239   -2.758  0.055   0.205   0.107   -0.058  -23.111    -16.936    4.837      3.415
H15   1.704   -0.636  -1.094  -0.009  -0.053  -0.030  3.262      2.092      0.089      0.071
H16   0.740   -1.309  -3.228  0.031   -0.104  0.036   -0.489     -0.085     -0.386     0.010
H17   -0.124  -2.588  -2.460  0.005   -0.032  0.042   -2.755     -1.413     0.193      -0.020
H18   1.474   -2.587  -2.578  -0.159  -0.036  0.007   4.594      -3.571     -0.768     0.304
H19   -1.339  -0.929  -1.060  -0.024  -0.020  -0.119  -0.267     -0.603     1.061      0.054
H20   -0.534  0.421   -1.794  -0.058  0.063   0.028   0.460      -1.914     2.091      0.044
H21   -0.171  -0.089  1.245   0.034   0.002   0.067   0.629      0.287      0.589      -0.031
H22   0.669   2.286   -0.532  -0.051  0.037   0.037   -0.189     2.299      -2.525     -0.001
H23   2.518   2.328   0.982   -0.017  -0.026  -0.068  1.216      0.796      0.333      0.032
H24   1.863   0.856   1.956   0.064   -0.079  -0.026  -0.220     0.932      -1.330     0.027
H25   -3.571  2.099   -0.037  -0.044  0.054   0.058   -1.982     1.387      0.558      -0.097
H26   -2.522  1.026   -1.295  0.018   -0.075  0.040   -1.194     1.441      2.624      0.012
H27   -1.922  1.108   2.558   -0.097  0.068   -0.150  0.816      -1.412     2.128      0.247
H28   -2.770  2.394   2.098   -0.028  -0.028  0.007   1.395      0.737      0.067      0.030
H29   -0.953  2.563   2.249   0.026   0.063   0.018   3.712      2.870      1.713      -0.154

Sum of the work: 8.792 eV. Energy above the relaxed shape: 7.585 eV